**Calculated conformers of NS(=O)(=O)[C@H]1NCN[C@H]2CNCCCC[C@@H]12 (isolated molecules, atoms numbered as in the SMILES, hydrogens last, machine-learned potential, ±0.4 kJ/mol)**

{"conformer": "1", "shape": "H17-N1-S2-O3 -175°; N1-S2-C5-N6 65°; S2 on C5 equatorial; C10 on C9 equatorial; C15 on C16 axial", "relative_energy_kj_per_mol": 0.00}
{"conformer": "2", "shape": "H17-N1-S2-O3 -173°; N1-S2-C5-N6 65°; S2 on C5 equatorial; C10 on C9 equatorial; C15 on C16 axial", "relative_energy_kj_per_mol": 6.30}
{"conformer": "3", "shape": "H17-N1-S2-O3 -17°; N1-S2-C5-N6 -39°; S2 on C5 equatorial; C10 on C9 equatorial; C15 on C16 axial", "relative_energy_kj_per_mol": 10.46}
{"conformer": "4", "shape": "H17-N1-S2-O3 -8°; N1-S2-C5-N6 -166°; S2 on C5 equatorial; C10 on C9 equatorial; C15 on C16 axial", "relative_energy_kj_per_mol": 14.15}
{"conformer": "5", "shape": "H17-N1-S2-O3 146°; N1-S2-C5-N6 72°; S2 on C5 equatorial; C10 on C9 equatorial; C15 on C16 axial", "relative_energy_kj_per_mol": 15.64}